Geometry of O=S(=O)(c1ccc2c(c1)NCSC2)[C@@H]1CCN[C@@H]2CCCC[C@H]12, C17H24N2O2S2, computed (isolated molecules, Å, at the energy minimum)

Rotational constants (GHz): 0.594, 0.101, 0.097

47
O=S(=O)(c1ccc2c(c1)NCSC2)[C@@H]1CCN[C@@H]2CCCC[C@H]12
C 0.72 5.68 -1.15
H -1.86 6.14 -2.00
C 0.64 2.59 1.04
C 0.23 -0.80 0.44
H -1.99 1.84 -0.97
H 0.26 -6.00 1.94
C 1.46 -4.35 1.25
C 0.99 3.80 0.47
H 1.16 2.20 1.90
H -1.88 5.54 -3.67
H 1.98 -1.47 -1.57
O -0.65 0.38 2.59
H 1.82 4.36 0.87
H -1.77 -2.21 1.88
H -2.39 3.64 -2.40
H -1.48 -3.05 0.36
C -0.88 -4.17 2.10
C 0.99 -1.96 -1.61
H 1.89 -4.18 2.24
H -0.53 -3.96 3.11
C -0.44 1.90 0.50
C -1.06 -2.85 1.35
H -0.00 -0.05 -1.57
H 1.59 -3.88 -1.28
N 0.96 -3.21 -0.86
H -1.85 -4.67 2.19
H 2.18 -4.97 0.70
O -2.26 0.06 0.72
C 0.12 -5.07 1.39
C 1.33 -3.01 0.54
C -1.15 2.40 -0.58
H -0.26 -5.32 0.40
H 0.25 6.49 -0.58
H 0.77 -2.17 -2.66
C -1.40 5.44 -2.70
H 1.19 -0.30 0.57
S 0.33 5.91 -2.90
C -0.79 3.63 -1.16
C -0.05 -1.00 -1.04
N -1.50 4.07 -2.26
H 2.30 -2.48 0.61
H -1.05 -1.42 -1.18
S -0.93 0.35 1.19
C 0.28 -2.12 1.22
H 0.64 -1.90 2.23
H 1.80 5.80 -1.05
C 0.29 4.34 -0.62